A relaxed molecule, computed positions (bohr). Atoms in the order of the SMILES, hydrogens last

NCCC(=O)O/N=C/[SiH3]

19
NCCC(=O)O/N=C/[SiH3]
N 5.516 3.230 -0.595
C 3.610 2.702 -2.518
C 1.392 1.301 -1.357
C 2.162 -1.294 -0.489
O 4.218 -2.206 -0.758
O 0.393 -2.761 0.714
N -2.019 -1.615 0.903
C -3.529 -3.085 2.083
Si -6.846 -1.946 2.537
H 6.810 4.460 -1.270
H 6.449 1.614 -0.181
H 4.336 1.616 -4.121
H 2.915 4.498 -3.245
H -0.160 1.099 -2.697
H 0.646 2.342 0.252
H -2.836 -4.905 2.757
H -8.582 -3.748 1.314
H -7.074 0.577 1.403
H -7.398 -1.869 5.265